Computed enthalpies of homolysis (gas phase, 298.15 K, some bonds left out, machine-learned potential, ±0.5 kcal/mol):

CC(=O)CNC(=O)C(N)Cc1ccccc1

bond	radicals formed	enthalpy of homolysis (kcal/mol)
C-C	CC(=O)CNC(=O)[CH]N + [CH2]c1ccccc1 (benzyl radical)	61.9
C-C	C[C]=O (acetyl radical) + [CH2]NC(=O)C(N)Cc1ccccc1	76.3
C-H	CC(=O)[CH]NC(=O)C(N)Cc1ccccc1 + [H] (hydrogen atom)	81.4
C-N	CC(=O)CNC(=O)[CH]Cc1ccccc1 + [NH2] (amino radical)	82.4
C-H	CC(=O)CNC(=O)[C](N)Cc1ccccc1 + [H] (hydrogen atom)	82.6
C-C	CC(=O)CN[C]=O + N[CH]Cc1ccccc1	83.1
C-C	[CH3] (methyl radical) + NC(Cc1ccccc1)C(=O)NC[C]=O	85.1
C-H	CC(=O)CNC(=O)C(N)[CH]c1ccccc1 + [H] (hydrogen atom)	90.2
C-N	[CH2]C(C)=O + [NH]C(=O)C(N)Cc1ccccc1	93.6
C-H	[CH2]C(=O)CNC(=O)C(N)Cc1ccccc1 + [H] (hydrogen atom)	96.7
C-N	CC(=O)C[NH] + NC([C]=O)Cc1ccccc1	98.6
N-H	CC(=O)CNC(=O)C([NH])Cc1ccccc1 + [H] (hydrogen atom)	100.8
C-C	[CH2]C(N)C(=O)NCC(C)=O + [c]1ccccc1 (phenyl radical)	104.1
C-H	CC(=O)CNC(=O)C(N)Cc1[c]cccc1 + [H] (hydrogen atom)	111.4
N-H	CC(=O)C[N]C(=O)C(N)Cc1ccccc1 + [H] (hydrogen atom)	111.4
C-H	CC(=O)CNC(=O)C(N)Cc1c[c]ccc1 + [H] (hydrogen atom)	111.7
C-H	CC(=O)CNC(=O)C(N)Cc1cc[c]cc1 + [H] (hydrogen atom)	112.9

CC(=O)CNC(=O)C(N)Cl

bond	radicals formed	enthalpy of homolysis (kcal/mol)
C-Cl	CC(=O)CNC(=O)[CH]N + [Cl] (chlorine atom)	69.1
C-C	C[C]=O (acetyl radical) + [CH2]NC(=O)C(N)Cl	78.7
C-N	CC(=O)CNC(=O)[CH]Cl + [NH2] (amino radical)	83.4
C-C	CC(=O)CN[C]=O + N[CH]Cl	83.5
C-H	CC(=O)CNC(=O)[C](N)Cl + [H] (hydrogen atom)	84.6
C-C	[CH3] (methyl radical) + NC(Cl)C(=O)NC[C]=O	88.1
C-N	[CH2]C(C)=O + [NH]C(=O)C(N)Cl	93.1
C-H	[CH2]C(=O)CNC(=O)C(N)Cl + [H] (hydrogen atom)	96.3
C-N	CC(=O)C[NH] + NC(Cl)[C]=O	100.8
N-H	CC(=O)CNC(=O)C([NH])Cl + [H] (hydrogen atom)	105.3
N-H	CC(=O)C[N]C(=O)C(N)Cl + [H] (hydrogen atom)	112.5

CC(=O)CNC(=O)C(N)N

bond	radicals formed	enthalpy of homolysis (kcal/mol)
C-N	CC(=O)CNC(=O)[CH]N + [NH2] (amino radical)	73.3
C-C	C[C]=O (acetyl radical) + [CH2]NC(=O)C(N)N	77.1
C-H	CC(=O)CNC(=O)[C](N)N + [H] (hydrogen atom)	81.4
C-C	CC(=O)CN[C]=O + N[CH]N	83.4
C-C	[CH3] (methyl radical) + NC(N)C(=O)NC[C]=O	87.3
C-N	[CH2]C(C)=O + [NH]C(=O)C(N)N	94.4
C-H	[CH2]C(=O)CNC(=O)C(N)N + [H] (hydrogen atom)	96.3
C-N	CC(=O)C[NH] + NC(N)[C]=O	100.3
N-H	CC(=O)CNC(=O)C([NH])N + [H] (hydrogen atom)	100.6
N-H	CC(=O)C[N]C(=O)C(N)N + [H] (hydrogen atom)	110.7

CC(=O)CNC(=O)C(N)NC(C)=O

bond	radicals formed	enthalpy of homolysis (kcal/mol)
C-N	CC(=O)CNC(=O)[CH]NC(C)=O + [NH2] (amino radical)	76.9
C-C	C[C]=O (acetyl radical) + [CH2]NC(=O)C(N)NC(C)=O	77.2
C-H	CC(=O)CNC(=O)[C](N)NC(C)=O + [H] (hydrogen atom)	81.8
C-N	CC(=O)CNC(=O)[CH]N + CC([NH])=O	84.6
C-C	CC(=O)CN[C]=O + CC(=O)N[CH]N	86.3
C-C	[CH3] (methyl radical) + CC(=O)NC(N)C(=O)NC[C]=O	86.8
C-C	CC(=O)CNC(=O)C(N)N[C]=O + [CH3] (methyl radical)	89.1
C-N	[CH2]C(C)=O + CC(=O)NC(N)C([NH])=O	95.3
C-H	[CH2]C(=O)CNC(=O)C(N)NC(C)=O + [H] (hydrogen atom)	96.3
C-H	[CH2]C(=O)NC(N)C(=O)NCC(C)=O + [H] (hydrogen atom)	98.2
C-N	CC(=O)CNC(=O)C([NH])N + C[C]=O (acetyl radical)	98.3
N-H	CC(=O)CNC(=O)C([NH])NC(C)=O + [H] (hydrogen atom)	103.5
C-N	CC(=O)C[NH] + CC(=O)NC(N)[C]=O	104.3
N-H	CC(=O)CNC(=O)C(N)[N]C(C)=O + [H] (hydrogen atom)	109.5
N-H	CC(=O)C[N]C(=O)C(N)NC(C)=O + [H] (hydrogen atom)	114.1

CC(=O)CNC(=O)C(N)S

bond	radicals formed	enthalpy of homolysis (kcal/mol)
C-S	CC(=O)CNC(=O)[CH]N + [SH] (sulfanyl radical)	58.0
C-C	C[C]=O (acetyl radical) + [CH2]NC(=O)C(N)S	77.5
C-N	CC(=O)CNC(=O)[CH]S + [NH2] (amino radical)	78.0
C-C	CC(=O)CN[C]=O + N[CH]S	79.3
C-H	CC(=O)CNC(=O)[C](N)S + [H] (hydrogen atom)	79.6
C-H	CC(=O)[CH]NC(=O)C(N)S + [H] (hydrogen atom)	81.9
C-C	[CH3] (methyl radical) + NC(S)C(=O)NC[C]=O	86.7
S-H	CC(=O)CNC(=O)C(N)[S] + [H] (hydrogen atom)	88.9
C-N	[CH2]C(C)=O + [NH]C(=O)C(N)S	94.0
C-H	[CH2]C(=O)CNC(=O)C(N)S + [H] (hydrogen atom)	96.3
C-N	CC(=O)C[NH] + NC(S)[C]=O	100.1
N-H	CC(=O)CNC(=O)C([NH])S + [H] (hydrogen atom)	101.1
N-H	CC(=O)C[N]C(=O)C(N)S + [H] (hydrogen atom)	112.0

CC(=O)CNC(=O)C(N)c1ccccc1

bond	radicals formed	enthalpy of homolysis (kcal/mol)
C-C	CC(=O)CN[C]=O + N[CH]c1ccccc1	70.7
C-N	CC(=O)CNC(=O)[CH]c1ccccc1 + [NH2] (amino radical)	72.4
C-C	C[C]=O (acetyl radical) + [CH2]NC(=O)C(N)c1ccccc1	77.6
C-H	CC(=O)CNC(=O)[C](N)c1ccccc1 + [H] (hydrogen atom)	78.1
C-C	CC(=O)CNC(=O)[CH]N + [c]1ccccc1 (phenyl radical)	85.4
C-C	[CH3] (methyl radical) + NC(C(=O)NC[C]=O)c1ccccc1	86.3
C-N	[CH2]C(C)=O + [NH]C(=O)C(N)c1ccccc1	92.9
C-H	[CH2]C(=O)CNC(=O)C(N)c1ccccc1 + [H] (hydrogen atom)	96.3
C-N	CC(=O)C[NH] + NC([C]=O)c1ccccc1	100.0
N-H	CC(=O)CNC(=O)C([NH])c1ccccc1 + [H] (hydrogen atom)	101.1
N-H	CC(=O)C[N]C(=O)C(N)c1ccccc1 + [H] (hydrogen atom)	110.9
C-H	CC(=O)CNC(=O)C(N)c1c[c]ccc1 + [H] (hydrogen atom)	112.7
C-H	CC(=O)CNC(=O)C(N)c1[c]cccc1 + [H] (hydrogen atom)	112.7
C-H	CC(=O)CNC(=O)C(N)c1cc[c]cc1 + [H] (hydrogen atom)	112.8